# Calculated electron affinities of radicals (gas phase, 298.15 K, from a machine-learned potential, ±0.019 eV)

{"radical": "C=CCC=C[S]", "anion": "C=CCC=C[S-]", "electron_affinity_ev": 2.265}
{"radical": "CC#CC=C[S]", "anion": "CC#CC=C[S-]", "electron_affinity_ev": 2.294}
{"radical": "Cc1ccc(C=C[S])cc1", "anion": "Cc1ccc(C=C[S-])cc1", "electron_affinity_ev": 2.295}
{"radical": "C[Si](C)(C)C=C[S]", "anion": "C[Si](C)(C)C=C[S-]", "electron_affinity_ev": 2.476}
{"radical": "FC(F)(F)c1ccc(C=C[S])cc1", "anion": "FC(F)(F)c1ccc(C=C[S-])cc1", "electron_affinity_ev": 2.730}